**Conformers (computed, isolated molecules, atoms numbered as in the SMILES, hydrogens last, ±0.4 kJ/mol)**

OC[C@@H]1C[C@@H]2OCCCC[C@@H]2S1

conformer: shape | relative energy (kJ/mol)
1: H13-O1-C2-C3 52°; O1-C2-C3-C4 58° | 0.00
2: H13-O1-C2-C3 -62°; O1-C2-C3-C4 177° | 3.21
3: H13-O1-C2-C3 -68°; O1-C2-C3-C4 177° | 5.23
4: H13-O1-C2-C3 -179°; O1-C2-C3-C4 -67° | 9.04
5: H13-O1-C2-C3 172°; O1-C2-C3-C4 -67° | 9.42

CO[C@@]12CC[C@@H]1CCCN2

1: C1-O2-C3-C4 68° | 0.00
2: C1-O2-C3-C4 67° | 1.08
3: C1-O2-C3-C4 -63°; O2 on C3 axial; C4 on C3 axial; C5 on C6 axial | 3.87
4: C1-O2-C3-C4 -170° | 5.74
5: C1-O2-C3-C4 69° | 7.71